Bond strengths, computed (gas phase, 298.15 K, from a machine-learned potential, ±0.5 kcal/mol):

C=Cc1ncccc1CO

bond	radicals formed	bond dissociation enthalpy (kcal/mol)
C-O	[CH2]c1cccnc1C=C + [OH]	81.4
C-H	C=Cc1ncccc1[CH]O + [H]	83.4
C-C	C=Cc1[c]cccn1 + [CH2]O	98.1
C-H	C=[C]c1ncccc1CO + [H]	104.6
O-H	C=Cc1ncccc1C[O] + [H]	105.1
C-H	C=Cc1n[c]ccc1CO + [H]	106.8
C-C	[CH]=C + OCc1[c]nccc1	111.1
C-H	C=Cc1ncc[c]c1CO + [H]	111.9
C-H	[CH]=Cc1ncccc1CO + [H]	112.3
C-H	C=Cc1nc[c]cc1CO + [H]	113.6

C=Cc1ncccc1Cl

bond	radicals formed	bond dissociation enthalpy (kcal/mol)
C-Cl	C=Cc1[c]cccn1 + [Cl]	95.5
C-H	C=[C]c1ncccc1Cl + [H]	105.7
C-H	C=Cc1n[c]ccc1Cl + [H]	107.4
C-H	[CH]=Cc1ncccc1Cl + [H]	112.5
C-C	[CH]=C + Clc1[c]nccc1	113.1
C-H	C=Cc1nc[c]cc1Cl + [H]	113.6
C-H	C=Cc1ncc[c]c1Cl + [H]	113.8

C=Cc1ncccc1OC

bond	radicals formed	bond dissociation enthalpy (kcal/mol)
C-O	C=Cc1ncccc1[O] + [CH3]	62.3
C-H	[CH2]Oc1cccnc1C=C + [H]	97.8
C-O	C=Cc1[c]cccn1 + C[O]	100.6
C-H	C=[C]c1ncccc1OC + [H]	105.3
C-H	C=Cc1n[c]ccc1OC + [H]	107.9
C-C	[CH]=C + COc1[c]nccc1	110.2
C-H	C=Cc1ncc[c]c1OC + [H]	111.9
C-H	[CH]=Cc1ncccc1OC + [H]	112.2
C-H	C=Cc1nc[c]cc1OC + [H]	113.0